Calculated tautomeric equilibria (gas phase, 298.15 K, from a machine-learned potential, ±0.017 eV)

{"tautomer_a": "C=C(O)n1ncnn1", "tautomer_b": "CC(=O)n1ncnn1", "delta_h_a_to_b_ev": -0.611, "delta_g_a_to_b_ev": -0.640, "b_at_equilibrium": ">99"}
{"tautomer_a": "C=C(O)n1nnnc1C", "tautomer_b": "CC(=O)n1nnnc1C", "delta_h_a_to_b_ev": -0.800, "delta_g_a_to_b_ev": -0.837, "b_at_equilibrium": ">99"}